# Conformers, calculated (isolated molecules, atoms numbered as in the SMILES, hydrogens last, ±0.1 kcal/mol)

## CN(C)COC(=O)c1nncnc1Br

conformer: shape, relative energy (kcal/mol)
1: C1-N2-C4-O5 -73°; N2-C4-O5-C6 96°; C4-O5-C6-O7 -2°; O5-C6-C8-N9 -99°, 0.00
2: C1-N2-C4-O5 65°; N2-C4-O5-C6 -175°; C4-O5-C6-O7 -3°; O5-C6-C8-N9 -55°, 0.41
3: C1-N2-C4-O5 -65°; N2-C4-O5-C6 -171°; C4-O5-C6-O7 -3°; O5-C6-C8-N9 106°, 0.46
4: C1-N2-C4-O5 168°; N2-C4-O5-C6 180°; C4-O5-C6-O7 4°; O5-C6-C8-N9 53°, 3.88
5: C1-N2-C4-O5 166°; N2-C4-O5-C6 175°; C4-O5-C6-O7 4°; O5-C6-C8-N9 -110°, 4.06

## CN(C)CO[C@H](CO)n1nc2nccc(Cl)c2n1

1: C1-N2-C4-O5 -162°; N2-C4-O5-C6 65°; C4-O5-C6-C7 -156°; O5-C6-C7-O8 -176°; C6-C7-O8-H30 77°; hydrogen bond O8-H···N10 2.28 Å, 0.00
2: C1-N2-C4-O5 -161°; N2-C4-O5-C6 65°; C4-O5-C6-C7 -156°; O5-C6-C7-O8 -176°; C6-C7-O8-H30 76°; hydrogen bond O8-H···N18 2.27 Å, 0.09
3: C1-N2-C4-O5 67°; N2-C4-O5-C6 -170°; C4-O5-C6-C7 -161°; O5-C6-C7-O8 63°; C6-C7-O8-H30 -59°, 0.93
4: C1-N2-C4-O5 -160°; N2-C4-O5-C6 62°; C4-O5-C6-C7 -169°; O5-C6-C7-O8 61°; C6-C7-O8-H30 -61°, 1.10
5: C1-N2-C4-O5 -170°; N2-C4-O5-C6 85°; C4-O5-C6-C7 -90°; O5-C6-C7-O8 76°; C6-C7-O8-H30 -55°; hydrogen bond O8-H···N2 1.85 Å, 1.17

## CN(C)CO[C@H](S)[C@H](O)Oc1ccc(Br)cn1

1: C1-N2-C4-O5 168°; N2-C4-O5-C6 -65°; C4-O5-C6-S7 -81°; O5-C6-S7-H27 -68°; O5-C6-C8-O9 50°; hydrogen bond O9-H···O5 2.15 Å, 0.00
2: C1-N2-C4-O5 168°; N2-C4-O5-C6 -64°; C4-O5-C6-S7 -80°; O5-C6-S7-H27 -68°; O5-C6-C8-O9 50°; hydrogen bond O9-H···O5 2.16 Å, 0.01
3: C1-N2-C4-O5 67°; N2-C4-O5-C6 -101°; C4-O5-C6-S7 -77°; O5-C6-S7-H27 -66°; O5-C6-C8-O9 49°; hydrogen bond O9-H···O5 2.13 Å, 0.90
4: C1-N2-C4-O5 68°; N2-C4-O5-C6 61°; C4-O5-C6-S7 -133°; O5-C6-S7-H27 -72°; O5-C6-C8-O9 49°; hydrogen bond O9-H···O5 2.17 Å, 2.23
5: C1-N2-C4-O5 -66°; N2-C4-O5-C6 177°; C4-O5-C6-S7 -80°; O5-C6-S7-H27 166°; O5-C6-C8-O9 -175°; hydrogen bond O9-H···N17 2.13 Å, 2.30

## CN(C)CO[C@H](S)[C@@H](O)Oc1ccc(Br)cn1

1: C1-N2-C4-O5 62°; N2-C4-O5-C6 -172°; C4-O5-C6-S7 -75°; O5-C6-S7-H27 -60°; O5-C6-C8-O9 -158°; hydrogen bond O9-H···N17 2.13 Å, 0.00
2: C1-N2-C4-O5 64°; N2-C4-O5-C6 142°; C4-O5-C6-S7 -148°; O5-C6-S7-H27 -67°; O5-C6-C8-O9 -60°; hydrogen bond O9-H···N17 2.10 Å, 0.00
3: C1-N2-C4-O5 -171°; N2-C4-O5-C6 64°; C4-O5-C6-S7 -137°; O5-C6-S7-H27 -71°; O5-C6-C8-O9 73°; hydrogen bond O9-H···N17 2.14 Å, 0.85
4: C1-N2-C4-O5 62°; N2-C4-O5-C6 178°; C4-O5-C6-S7 -87°; O5-C6-S7-H27 170°; O5-C6-C8-O9 -176°, 1.99
5: C1-N2-C4-O5 -63°; N2-C4-O5-C6 151°; C4-O5-C6-S7 -149°; O5-C6-S7-H27 48°; O5-C6-C8-O9 168°; hydrogen bond O9-H···N17 2.03 Å, 2.84

## CN(C)CO[C@H](SCC(C)(C)C)c1nccs1

1: C1-N2-C4-O5 -66°; N2-C4-O5-C6 168°; C4-O5-C6-S7 -71°; O5-C6-S7-C8 -56°; C6-S7-C8-C9 -122°, 0.00
2: C1-N2-C4-O5 -63°; N2-C4-O5-C6 -177°; C4-O5-C6-S7 -165°; O5-C6-S7-C8 64°; C6-S7-C8-C9 176°, 2.50
3: C1-N2-C4-O5 -62°; N2-C4-O5-C6 -151°; C4-O5-C6-S7 68°; O5-C6-S7-C8 65°; C6-S7-C8-C9 101°, 2.63
4: C1-N2-C4-O5 -63°; N2-C4-O5-C6 -174°; C4-O5-C6-S7 -154°; O5-C6-S7-C8 -57°; C6-S7-C8-C9 163°, 2.87
5: C1-N2-C4-O5 -65°; N2-C4-O5-C6 179°; C4-O5-C6-S7 62°; O5-C6-S7-C8 62°; C6-S7-C8-C9 -160°, 3.27

## CN(C)CO[C@H]1C[C@H](F)C[C@H](Cl)O1

1: C1-N2-C4-O5 -71°; N2-C4-O5-C6 -71°; C4-O5-C6-C7 167°; O5 on C6 equatorial; F9 on C8 axial; Cl12 on C11 axial, 0.00
2: C1-N2-C4-O5 70°; N2-C4-O5-C6 -161°; C4-O5-C6-C7 174°; O5 on C6 equatorial; F9 on C8 axial; Cl12 on C11 axial, 2.17
3: C1-N2-C4-O5 -73°; N2-C4-O5-C6 -71°; C4-O5-C6-C7 167°, 2.27